## Calculated reaction enthalpies from bond strengths (isolated molecules, 298.15 K, bond dissociation enthalpies in kJ/mol, ±2 kJ/mol)

C=CCC(=O)N=C + O → C=CCO + C=NC=O
Broken: C-C in C=CCC(=O)N=C 231.5, O-H in O 496.4
Formed: C-O in C=CCO 331.2, C-H in C=NC=O 307.9
ΔH = 727.9 - 639.1 = 88.8 kJ/mol

C=CCC(=O)N=CBr + [H][H] → C=CCC=O + N=CBr
Broken: C-N in C=CCC(=O)N=CBr 325.4, H-H in [H][H] 435.4
Formed: C-H in C=CCC=O 371.7, N-H in N=CBr 391.3
ΔH = 760.8 - 763.0 = -2.2 kJ/mol

C=NC(=O)CC(=C)C + CCl → C=C(C)C + C=NC(=O)CCl
Broken: C-C in C=NC(=O)CC(=C)C 389.2, C-Cl in CCl 349.7
Formed: C-C in C=C(C)C 415.3, C-Cl in C=NC(=O)CCl 316.6
ΔH = 738.9 - 731.9 = 7.0 kJ/mol

C=NC(=O)CC(F)F + BrBr → C=NBr + O=C(Br)CC(F)F
Broken: N-C in C=NC(=O)CC(F)F 315.0, Br-Br in BrBr 192.5
Formed: N-Br in C=NBr 176.5, C-Br in O=C(Br)CC(F)F 288.4
ΔH = 507.5 - 464.9 = 42.6 kJ/mol

C=NC(=O)CC1CCC1 + N → NC(=O)CC1CCC1 + C=N
Broken: C-N in C=NC(=O)CC1CCC1 308.8, N-H in N 448.6
Formed: C-N in NC(=O)CC1CCC1 410.5, N-H in C=N 367.5
ΔH = 757.4 - 778.0 = -20.6 kJ/mol

C=NC(=O)CC1CO1 + Br → O=C(Br)CC1CO1 + C=N
Broken: C-N in C=NC(=O)CC1CO1 312.4, Br-H in Br 364.7
Formed: C-Br in O=C(Br)CC1CO1 290.1, N-H in C=N 367.5
ΔH = 677.1 - 657.6 = 19.5 kJ/mol